## Bond dissociation enthalpies of FC(F)(F)CCCS, calculated (isolated molecules, 298.15 K, machine-learned potential, ±1.9 kJ/mol)

bond: radicals formed; bond dissociation enthalpy (kJ/mol)
- C-S: [CH2]CCC(F)(F)F + [SH] (sulfanyl radical); 312.7
- C-C: [CH2]CC(F)(F)F + [CH2]S; 351.6
- S-H: FC(F)(F)CCC[S] + [H] (hydrogen atom); 364.4
- C-C: [CH2]C(F)(F)F + [CH2]CS; 385.1
- C-H: FC(F)(F)CC[CH]S + [H] (hydrogen atom); 393.9
- C-H: FC(F)(F)C[CH]CS + [H] (hydrogen atom); 412.7
- C-C: F[C](F)F + [CH2]CCS; 424.4
- C-H: FC(F)(F)[CH]CCS + [H] (hydrogen atom); 427.7
- C-F: [F] (fluorine atom) + F[C](F)CCCS; 535.0